# Enthalpies of homolysis, calculated (gas phase, 298.15 K, from a machine-learned potential, ±0.5 kcal/mol)

## CC(=O)OCCC(C)(C)C

bond  radicals formed                                enthalpy of homolysis (kcal/mol)
C-C   [CH3] (methyl radical) + CC(C)(C)CCO[C]=O      94.0
C-O   C[C]=O (acetyl radical) + CC(C)(C)CC[O]        99.9
C-O   CC([O])=O + [CH2]CC(C)(C)C                     88.3
C-C   [CH2]OC(C)=O + [CH2]C(C)(C)C                   88.9
C-C   [CH2]COC(C)=O + C[C](C)C (tert-butyl radical)  86.7
C-C   C[C](C)CCOC(C)=O + [CH3] (methyl radical)      86.2
C-H   [CH2]C(=O)OCCC(C)(C)C + [H] (hydrogen atom)    98.5
C-H   CC(=O)O[CH]CC(C)(C)C + [H] (hydrogen atom)     96.6
C-H   CC(=O)OC[CH]C(C)(C)C + [H] (hydrogen atom)     99.3
C-H   [CH2]C(C)(C)CCOC(C)=O + [H] (hydrogen atom)    101.8

## COC(=O)c1ccncc1S(=O)(=O)Nc1ccncn1

bond  radicals formed                                              enthalpy of homolysis (kcal/mol)
C-O   [CH3] (methyl radical) + [O]C(=O)c1ccncc1S(=O)(=O)Nc1ccncn1  91.6
C-O   C[O] (methoxy radical) + O=[C]c1ccncc1S(=O)(=O)Nc1ccncn1     101.8
C-C   CO[C]=O + O=S(=O)(Nc1ccncn1)c1[c]ccnc1                       105.4
C-S   COC(=O)c1[c]cncc1 + O=[S](=O)Nc1ccncn1                       84.1
N-S   COC(=O)c1ccncc1[S](=O)=O + [NH]c1ccncn1                      70.4
C-N   COC(=O)c1ccncc1S([NH])(=O)=O + [c]1ccncn1                    107.2
C-H   [CH2]OC(=O)c1ccncc1S(=O)(=O)Nc1ccncn1 + [H] (hydrogen atom)  100.4
C-H   COC(=O)c1[c]cncc1S(=O)(=O)Nc1ccncn1 + [H] (hydrogen atom)    114.6
C-H   COC(=O)c1c[c]ncc1S(=O)(=O)Nc1ccncn1 + [H] (hydrogen atom)    108.1
C-H   COC(=O)c1ccn[c]c1S(=O)(=O)Nc1ccncn1 + [H] (hydrogen atom)    109.5
N-H   COC(=O)c1ccncc1S(=O)(=O)[N]c1ccncn1 + [H] (hydrogen atom)    104.7
C-H   COC(=O)c1ccncc1S(=O)(=O)Nc1[c]cncn1 + [H] (hydrogen atom)    115.0
C-H   COC(=O)c1ccncc1S(=O)(=O)Nc1c[c]ncn1 + [H] (hydrogen atom)    107.8
C-H   COC(=O)c1ccncc1S(=O)(=O)Nc1ccn[c]n1 + [H] (hydrogen atom)    109.0

## FC(F)(F)CN=CCC1CC1

bond  radicals formed                              enthalpy of homolysis (kcal/mol)
C-F   [F] (fluorine atom) + F[C](F)CN=CCC1CC1      127.6
C-C   F[C](F)F + [CH2]N=CCC1CC1                    88.0
C-N   [CH2]C(F)(F)F + [N]=CCC1CC1                  76.2
C-C   [CH]=NCC(F)(F)F + [CH2]C1CC1                 88.8
C-C   [CH2]C=NCC(F)(F)F + [CH]1CC1                 87.9
C-H   FC(F)(F)[CH]N=CCC1CC1 + [H] (hydrogen atom)  90.5
C-H   FC(F)(F)CN=[C]CC1CC1 + [H] (hydrogen atom)   98.1
C-H   FC(F)(F)CN=C[CH]C1CC1 + [H] (hydrogen atom)  84.7
C-H   FC(F)(F)CN=CC[C]1CC1 + [H] (hydrogen atom)   106.8
C-H   FC(F)(F)CN=CCC1[CH]C1 + [H] (hydrogen atom)  108.9

## NS(=O)(=O)c1ncsc1C(F)(F)F

bond  radicals formed                                     enthalpy of homolysis (kcal/mol)
N-S   [NH2] (amino radical) + O=[S](=O)c1ncsc1C(F)(F)F    80.2
C-S   N[S](=O)=O + FC(F)(F)c1[c]ncs1                      81.2
C-C   NS(=O)(=O)c1[c]scn1 + F[C](F)F                      110.3
C-F   NS(=O)(=O)c1ncsc1[C](F)F + [F] (fluorine atom)      115.6
N-H   [NH]S(=O)(=O)c1ncsc1C(F)(F)F + [H] (hydrogen atom)  108.8
C-H   NS(=O)(=O)c1n[c]sc1C(F)(F)F + [H] (hydrogen atom)   112.9

## C#CC1CC1C=CC=C

bond  radicals formed                          enthalpy of homolysis (kcal/mol)
C-C   [C]#C + C=CC=CC1[CH]C1                   133.8
C-C   C#CC1[CH]C1 + [CH]=CC=C                  113.5
C-C   [CH]=CC1CC1C#C + [CH]=C (vinyl radical)  116.7
C-H   [C]#CC1CC1C=CC=C + [H] (hydrogen atom)   131.0
C-H   C#C[C]1CC1C=CC=C + [H] (hydrogen atom)   99.0
C-H   C#CC1[CH]C1C=CC=C + [H] (hydrogen atom)  110.8
C-H   C#CC1C[C]1C=CC=C + [H] (hydrogen atom)   91.5
C-H   C#CC1CC1[C]=CC=C + [H] (hydrogen atom)   108.4
C-H   C#CC1CC1C=[C]C=C + [H] (hydrogen atom)   102.9
C-H   C#CC1CC1C=C[C]=C + [H] (hydrogen atom)   100.6
C-H   [CH]=CC=CC1CC1C#C + [H] (hydrogen atom)  112.5

## CCc1cc(C=O)no1

bond  radicals formed                             enthalpy of homolysis (kcal/mol)
C-C   [CH3] (methyl radical) + [CH2]c1cc(C=O)no1  78.5
C-C   [CH2]C (ethyl radical) + O=Cc1c[c]on1       112.8
C-C   CCc1c[c]no1 + [CH]=O (formyl radical)       101.1
C-H   [CH2]Cc1cc(C=O)no1 + [H] (hydrogen atom)    102.4
C-H   C[CH]c1cc(C=O)no1 + [H] (hydrogen atom)     87.3
C-H   CCc1[c]c(C=O)no1 + [H] (hydrogen atom)      122.7
C-H   CCc1cc([C]=O)no1 + [H] (hydrogen atom)      92.8

## O=C(C=CC(O)S)c1ccncc1

bond  radicals formed                                  enthalpy of homolysis (kcal/mol)
C-C   O=[C]c1ccncc1 + [CH]=CC(O)S                      98.3
C-C   [CH]=CC(=O)c1ccncc1 + O[CH]S                     96.3
C-O   O=C(C=C[CH]S)c1ccncc1 + [OH] (hydroxyl radical)  74.5
C-S   O=C(C=C[CH]O)c1ccncc1 + [SH] (sulfanyl radical)  44.0
C-C   O=[C]C=CC(O)S + [c]1ccncc1                       95.6
C-H   O=C([C]=CC(O)S)c1ccncc1 + [H] (hydrogen atom)    107.8
C-H   O=C(C=[C]C(O)S)c1ccncc1 + [H] (hydrogen atom)    108.5
C-H   O=C(C=C[C](O)S)c1ccncc1 + [H] (hydrogen atom)    64.4
O-H   [O]C(S)C=CC(=O)c1ccncc1 + [H] (hydrogen atom)    104.6
S-H   O=C(C=CC(O)[S])c1ccncc1 + [H] (hydrogen atom)    88.3
C-H   O=C(C=CC(O)S)c1[c]cncc1 + [H] (hydrogen atom)    112.0
C-H   O=C(C=CC(O)S)c1c[c]ncc1 + [H] (hydrogen atom)    107.5

## O=C(Cc1ccccc1)c1cccc(S)c1

bond  radicals formed                                      enthalpy of homolysis (kcal/mol)
C-C   O=[C]c1cccc(S)c1 + [CH2]c1ccccc1 (benzyl radical)    72.1
C-C   [CH2]C(=O)c1cccc(S)c1 + [c]1ccccc1 (phenyl radical)  97.0
C-C   O=[C]Cc1ccccc1 + Sc1c[c]ccc1                         98.3
C-S   O=C(Cc1ccccc1)c1c[c]ccc1 + [SH] (sulfanyl radical)   87.7
C-H   O=C([CH]c1ccccc1)c1cccc(S)c1 + [H] (hydrogen atom)   84.0
C-H   O=C(Cc1[c]cccc1)c1cccc(S)c1 + [H] (hydrogen atom)    112.6
C-H   O=C(Cc1c[c]ccc1)c1cccc(S)c1 + [H] (hydrogen atom)    112.6
C-H   O=C(Cc1cc[c]cc1)c1cccc(S)c1 + [H] (hydrogen atom)    113.0
C-H   O=C(Cc1ccccc1)c1[c]ccc(S)c1 + [H] (hydrogen atom)    112.3
C-H   O=C(Cc1ccccc1)c1c[c]cc(S)c1 + [H] (hydrogen atom)    112.9
C-H   O=C(Cc1ccccc1)c1cc[c]c(S)c1 + [H] (hydrogen atom)    113.1
S-H   O=C(Cc1ccccc1)c1cccc([S])c1 + [H] (hydrogen atom)    80.6
C-H   O=C(Cc1ccccc1)c1[c]c(S)ccc1 + [H] (hydrogen atom)    111.1